**Computed enthalpies of isomers (gas phase, 298.15 K)**

**C4H8ClNO2 (±1.5 kJ/mol)**

isomer	enthalpy above the lowest of these (kJ/mol)
NC(=O)C[C@@H](O)CCl	0
CN(CO)C(=O)CCl	71
NCC(=O)C[C@@H](O)Cl	72
N[C@@H](O)CC(=O)CCl	74
NC[C@@H](O)C(=O)CCl	93

**C13H15N5O4S (±1.4 kJ/mol)**

isomer	enthalpy above the lowest of these (kJ/mol)
CN(C)c1cc(Oc2cnccn2)c(S(N)(=O)=O)cc1/C=N/O	0
CN(C)c1cc(Oc2cnccn2)c(S(N)(=O)=O)cc1/C=N\O	6

**C11H20N4O2 (±3 kJ/mol)**

isomer	enthalpy above the lowest of these (kJ/mol)
O=C(N[C@@]12CCN[C@@H]1CCO2)N1CCCNC1	0
CCO[C@@](C)(CC)Oc1c(N)nnc(C)c1N	49
CC(=O)N(CN[C@@H]1CN1)C(=O)C1CCNCC1	90
CN(C)c1nnc(NCC[C@@]2(C)CCOC2)o1	124

**C3H5NO2S (±0.7 kJ/mol)**

isomer	enthalpy above the lowest of these (kJ/mol)
O=[N+]([O-])C/C=C\S	0
O=[N+]([O-])C/C=C/S	2

**C19H29N (±1.3 kJ/mol)**

isomer	enthalpy above the lowest of these (kJ/mol)
c1ccc(CCCCC[C@@H]2CC[C@H]3CCC[C@@H]3C2)nc1	0
c1ccc(CCCCC[C@@H]2CC[C@H]3CCC[C@H]3C2)nc1	3
c1ccc(CCCCC[C@@H]2CC[C@@H]3CCC[C@@H]3C2)nc1	16
c1ccc(CCCCC[C@@H]2CC[C@@H]3CCC[C@H]3C2)nc1	17

**C13H16N6O3S (±4 kJ/mol)**

isomer	enthalpy above the lowest of these (kJ/mol)
CC(=O)Nc1ccc(N(C)c2nc(S(N)(=O)=O)nnc2C)cc1	0
O=S(=O)(Nc1nccnn1)[C@@H]1CNC[C@H]1[C@@H](O)c1ccccn1	59